## Computed conformers (isolated molecules, atoms numbered as in the SMILES, hydrogens last, machine-learned potential, ±0.4 kJ/mol)

### CSc1nc(C#N)c[nH]1

conformer	shape	energy above the lowest (kJ/mol)
1	C1-S2-C3-N4 1°	0.00
2	C1-S2-C3-N4 -180°	13.94

### CSc1nc(C(N)=O)c[nH]1

conformer	shape	energy above the lowest (kJ/mol)
1	C1-S2-C3-N4 0°; N4-C5-C6-N7 -1°; C5-C6-N7-H14 2°	0.00
2	C1-S2-C3-N4 -6°; N4-C5-C6-N7 -161°; C5-C6-N7-H14 30°	28.01